**Calculated geometry of FC(F)(O[C@@H]1CN[C@@H]2CNCC[C@@H]21)[C@H]1CCCO1, C12H20F2N2O2 (isolated molecules, Å, at the energy minimum)**

Rotational constants (GHz): 1.116, 0.207, 0.196

38
FC(F)(O[C@@H]1CN[C@@H]2CNCC[C@@H]21)[C@H]1CCCO1
O 0.195 3.436 0.574
H -0.215 -0.578 2.479
C -0.186 -1.766 -0.217
H -1.970 -0.655 2.334
H -1.872 -0.429 -0.012
H 1.805 -1.032 -0.580
H -1.537 4.464 0.076
C 0.288 3.606 -1.801
H -1.708 -2.909 2.378
C -0.895 -2.927 0.482
C -1.034 -1.013 1.904
O -0.160 0.648 0.405
H 1.808 -3.443 -1.212
H -0.290 5.372 0.962
H 1.360 -3.950 1.619
F -1.713 1.817 -0.697
H 1.516 2.319 -0.506
C 0.165 4.987 -1.158
H 1.505 -1.468 1.093
H -0.365 -1.795 -1.292
H -0.276 -4.610 -0.689
H -0.632 3.346 -2.321
N 1.259 -4.190 0.639
C -0.162 -4.256 0.339
C 1.316 -1.769 0.060
C 1.908 -3.156 -0.161
H 1.109 3.530 -2.507
C -0.398 1.453 -0.645
N -0.941 -2.480 1.882
H 2.974 -3.155 0.070
H -0.624 -5.000 0.990
C -0.893 -0.584 0.443
H 1.147 5.430 -0.999
C -0.463 4.639 0.179
C 0.492 2.683 -0.589
F -0.174 0.798 -1.827
H -0.439 5.675 -1.746
H -1.901 -3.037 0.052